Calculated effects of one substituent (isolated molecules, 298.15 K, machine-learned potential, ±2 kJ/mol)

**Bond dissociation enthalpy**

substituent	molecule	product	bond dissociation enthalpy (kJ/mol)
hydroxymethyl	CS(=O)(=O)COc1cccc(CO)c1	CS(=O)(=O)COc1[c]ccc(CO)c1 + [H]	480.8
ethynyl	C#Cc1cccc(OCS(C)(=O)=O)c1	C#Cc1cc[c]c(OCS(C)(=O)=O)c1 + [H]	474.2
fluoro	CS(=O)(=O)COc1cccc(F)c1	CS(=O)(=O)COc1[c]ccc(F)c1 + [H]	476.7
aminomethyl	CS(=O)(=O)COc1cccc(CN)c1	CS(=O)(=O)COc1[c]ccc(CN)c1 + [H]	477.5
acetyl	CC(=O)c1cccc(OCS(C)(=O)=O)c1	CC(=O)c1cc[c]c(OCS(C)(=O)=O)c1 + [H]	474.8
methylsulfonyl	CS(=O)(=O)COc1cccc(S(C)(=O)=O)c1	CS(=O)(=O)COc1[c]ccc(S(C)(=O)=O)c1 + [H]	476.9
isopropyl	CC(C)c1cccc(OCS(C)(=O)=O)c1	CC(C)c1cc[c]c(OCS(C)(=O)=O)c1 + [H]	478.7
methylthio	CSc1cccc(OCS(C)(=O)=O)c1	CSc1cc[c]c(OCS(C)(=O)=O)c1 + [H]	479.8
dimethylamino	CN(C)c1cccc(OCS(C)(=O)=O)c1	CN(C)c1cc[c]c(OCS(C)(=O)=O)c1 + [H]	479.4
ethyl	CCc1cccc(OCS(C)(=O)=O)c1	CCc1cc[c]c(OCS(C)(=O)=O)c1 + [H]	477.8
nitro	CS(=O)(=O)COc1cccc([N+](=O)[O-])c1	CS(=O)(=O)COc1[c]ccc([N+](=O)[O-])c1 + [H]	475.0
trifluoromethyl	CS(=O)(=O)COc1cccc(C(F)(F)F)c1	CS(=O)(=O)COc1[c]ccc(C(F)(F)F)c1 + [H]	474.4
cyano	CS(=O)(=O)COc1cccc(C#N)c1	CS(=O)(=O)COc1[c]ccc(C#N)c1 + [H]	474.5
amino	CS(=O)(=O)COc1cccc(N)c1	CS(=O)(=O)COc1[c]ccc(N)c1 + [H]	480.7
carboxy	CS(=O)(=O)COc1cccc(C(=O)O)c1	CS(=O)(=O)COc1[c]ccc(C(=O)O)c1 + [H]	473.2
chloro	CS(=O)(=O)COc1cccc(Cl)c1	CS(=O)(=O)COc1[c]ccc(Cl)c1 + [H]	475.8
methyl	Cc1cccc(OCS(C)(=O)=O)c1	Cc1cc[c]c(OCS(C)(=O)=O)c1 + [H]	477.2
H	CS(=O)(=O)COc1ccccc1	CS(=O)(=O)COc1[c]cccc1 + [H]	472.9
vinyl	C=Cc1cccc(OCS(C)(=O)=O)c1	C=Cc1cc[c]c(OCS(C)(=O)=O)c1 + [H]	479.3
acetoxy	CC(=O)Oc1cccc(OCS(C)(=O)=O)c1	CC(=O)Oc1cc[c]c(OCS(C)(=O)=O)c1 + [H]	481.7

**Proton affinity**

substituent	molecule	product	proton affinity (kJ/mol)
dihydroxyboryl	O=C(O)C(Cl)CB(O)O	OB(O)CC(Cl)C(O)=[OH+]	841.5
trimethylsilyl	C[Si](C)(C)CC(Cl)C(=O)O	C[Si](C)(C)CC(Cl)C(O)=[OH+]	813.8
H	CC(Cl)C(=O)O	CC(Cl)C(O)=[OH+]	792.2
formyl	O=CCC(Cl)C(=O)O	O=CCC(Cl)C(O)=[OH+]	828.9
cyanomethyl	N#CCCC(Cl)C(=O)O	N#CCCC(Cl)C(O)=[OH+]	795.9
trifluoromethyl	O=C(O)C(Cl)CC(F)(F)F	OC(=[OH+])C(Cl)CC(F)(F)F	774.8

substituent	molecule	product	proton affinity (kJ/mol)
carboxymethyl	O=C(O)CCC(=O)C(O)CC(=O)O	O=C(O)CCC(=[OH+])C(O)CC(=O)O	885.1
H	O=C(O)CCC(=O)CO	O=C(O)CCC(=[OH+])CO	853.8
isopropenyl	C=C(C)C(O)C(=O)CCC(=O)O	C=C(C)C(O)C(=[OH+])CCC(=O)O	865.9
acetyl	CC(=O)C(O)C(=O)CCC(=O)O	CC(=O)C(O)C(=[OH+])CCC(=O)O	849.1
dihydroxyboryl	O=C(O)CCC(=O)C(O)B(O)O	O=C(O)CCC(=[OH+])C(O)B(O)O	846.4
4-methoxyphenyl	COc1ccc(C(O)C(=O)CCC(=O)O)cc1	COc1ccc(C(O)C(=[OH+])CCC(=O)O)cc1	889.4